Bond lengths and angles (computed, isolated molecules, atoms numbered as in the SMILES, hydrogens last)

**CC(=O)O[C@@H]1CC[C@@H]1Oc1ccccc1**

bond     length (Å)
C1-C2    1.496
C2=O3    1.204
C2-O4    1.352
O4-C5    1.417
C5-C6    1.529
C6-C7    1.548
C7-C8    1.536
C8-O9    1.413
O9-C10   1.366
C10:C11  1.395
C11:C12  1.385
C12:C13  1.394
C13:C14  1.387
C14:C15  1.395
C8-C5    1.552
C15:C10  1.391

angle       value (degrees)
C1-C2-O3    125.8
C1-C2-O4    110.6
O3-C2-O4    123.6
C2-O4-C5    116.5
O4-C5-C6    114.5
O4-C5-C8    117.6
C6-C5-C8    89.1
C5-C6-C7    87.6
C6-C7-C8    89.0
C7-C8-O9    107.5
C7-C8-C5    87.2
O9-C8-C5    112.2
C8-O9-C10   118.1
O9-C10-C11  115.3

**CC(=O)O[C@@H]1CC[C@@H]1P(C)C**

bond    length (Å)
C1-C2   1.499
C2=O3   1.204
C2-O4   1.347
O4-C5   1.430
C5-C6   1.530
C6-C7   1.546
C7-C8   1.556
C8-P9   1.846
P9-C10  1.839
P9-C11  1.836
C8-C5   1.536

angle      value (degrees)
C1-C2-O3   125.7
C1-C2-O4   110.9
O3-C2-O4   123.4
C2-O4-C5   115.0
O4-C5-C6   118.4
O4-C5-C8   114.5
C6-C5-C8   90.0
C5-C6-C7   87.4
C6-C7-C8   88.7
C7-C8-P9   111.1
C7-C8-C5   86.8
P9-C8-C5   114.4
C8-P9-C10  97.2
C8-P9-C11  99.7

**CC(=O)O[C@@H]1CC[C@H]1S**

bond   length (Å)
C1-C2  1.498
C2=O3  1.204
C2-O4  1.349
O4-C5  1.421
C5-C6  1.535
C6-C7  1.548
C7-C8  1.545
C8-S9  1.796
C8-C5  1.527

angle     value (degrees)
C1-C2-O3  125.8
C1-C2-O4  111.0
O3-C2-O4  123.2
C2-O4-C5  114.9
O4-C5-C6  119.0
O4-C5-C8  113.8
C6-C5-C8  88.8
C5-C6-C7  87.5
C6-C7-C8  87.7
C7-C8-S9  121.7
C7-C8-C5  87.8
S9-C8-C5  121.1

**CC(=O)O[C@@H]1CC[C@@H]1[SiH3]**

bond    length (Å)
C1-C2   1.498
C2=O3   1.204
C2-O4   1.350
O4-C5   1.431
C5-C6   1.526
C6-C7   1.547
C7-C8   1.560
C8-Si9  1.872
C8-C5   1.540

angle      value (degrees)
C1-C2-O3   125.8
C1-C2-O4   111.0
O3-C2-O4   123.2
C2-O4-C5   114.7
O4-C5-C6   113.6
O4-C5-C8   117.9
C6-C5-C8   90.0
C5-C6-C7   88.0
C6-C7-C8   88.5
C7-C8-Si9  113.2
C7-C8-C5   87.0
Si9-C8-C5  114.7

**CC(=O)O[C@@H]1CC[C@@H]1c1ccc(C#N)cc1**

bond     length (Å)
C1-C2    1.497
C2=O3    1.205
C2-O4    1.348
O4-C5    1.422
C5-C6    1.525
C6-C7    1.547
C7-C8    1.550
C8-C9    1.501
C9:C10   1.398
C10:C11  1.386
C11:C12  1.396
C12-C13  1.434
C13#N14  1.158
C12:C15  1.395
C15:C16  1.388
C8-C5    1.559
C16:C9   1.396

angle      value (degrees)
C1-C2-O3   125.7
C1-C2-O4   111.3
O3-C2-O4   123.0
C2-O4-C5   114.7
O4-C5-C6   113.8
O4-C5-C8   118.2
C6-C5-C8   90.0
C5-C6-C7   87.8
C6-C7-C8   89.5
C7-C8-C9   116.8
C7-C8-C5   86.6
C9-C8-C5   113.4
C8-C9-C10  118.6
C8-C9-C16  123.0

**CC(=O)O[C@@H]1CC[C@H]1c1ccc(C#N)cc1**

bond     length (Å)
C1-C2    1.498
C2=O3    1.204
C2-O4    1.349
O4-C5    1.426
C5-C6    1.529
C6-C7    1.545
C7-C8    1.554
C8-C9    1.498
C9:C10   1.394
C10:C11  1.390
C11:C12  1.394
C12-C13  1.434
C13#N14  1.158
C12:C15  1.398
C15:C16  1.385
C8-C5    1.537
C16:C9   1.399

angle      value (degrees)
C1-C2-O3   125.4
C1-C2-O4   110.6
O3-C2-O4   124.1
C2-O4-C5   117.8
O4-C5-C6   114.7
O4-C5-C8   116.9
C6-C5-C8   89.2
C5-C6-C7   87.5
C6-C7-C8   88.0
C7-C8-C9   119.0
C7-C8-C5   86.9
C9-C8-C5   121.7
C8-C9-C10  122.2
C8-C9-C16  118.9